Bond dissociation enthalpy by substituent (computed, isolated molecules, 298.15 K, ±0.5 kcal/mol):

| substituent | molecule | product | bond dissociation enthalpy (kcal/mol) |
| --- | --- | --- | --- |
| tert-butyl | CC(CC(C)(C)C)CC(C)(C)C | [CH2]C(CC(C)(C)C)CC(C)(C)C + [H] | 100.2 |
| acetyl | CC(=O)CC(C)CC(C)(C)C | [CH2]C(CC(C)=O)CC(C)(C)C + [H] | 100.9 |
| benzyl | CC(CCc1ccccc1)CC(C)(C)C | [CH2]C(CCc1ccccc1)CC(C)(C)C + [H] | 100.9 |
| bromo | CC(CBr)CC(C)(C)C | [CH2]C(CBr)CC(C)(C)C + [H] | 101.0 |
| methyl | CCC(C)CC(C)(C)C | [CH2]C(CC)CC(C)(C)C + [H] | 101.0 |
| ethyl | CCCC(C)CC(C)(C)C | [CH2]C(CCC)CC(C)(C)C + [H] | 101.1 |
| methoxy | COCC(C)CC(C)(C)C | [CH2]C(COC)CC(C)(C)C + [H] | 101.2 |
| hydroxymethyl | CC(CCO)CC(C)(C)C | [CH2]C(CCO)CC(C)(C)C + [H] | 101.6 |